Conformers (calculated, isolated molecules, atoms numbered as in the SMILES, hydrogens last, ±0.1 kcal/mol)

O=P(O)(O)/C=C/CS

{"conformer": "1", "shape": "O1-P2-O3-H9 48°; O1-P2-O4-H10 20°; O1-P2-C5-C6 0°; C5-C6-C7-S8 119°; C6-C7-S8-H15 -59°", "relative_energy_kcal_per_mol": 0.00}
{"conformer": "2", "shape": "O1-P2-O3-H9 24°; O1-P2-O4-H10 4°; O1-P2-C5-C6 -120°; C5-C6-C7-S8 118°; C6-C7-S8-H15 -59°", "relative_energy_kcal_per_mol": 0.62}
{"conformer": "3", "shape": "O1-P2-O3-H9 -49°; O1-P2-O4-H10 -25°; O1-P2-C5-C6 2°; C5-C6-C7-S8 -115°; C6-C7-S8-H15 -65°", "relative_energy_kcal_per_mol": 0.73}
{"conformer": "4", "shape": "O1-P2-O3-H9 8°; O1-P2-O4-H10 -12°; O1-P2-C5-C6 1°; C5-C6-C7-S8 2°; C6-C7-S8-H15 67°", "relative_energy_kcal_per_mol": 0.78}
{"conformer": "5", "shape": "O1-P2-O3-H9 -23°; O1-P2-O4-H10 -48°; O1-P2-C5-C6 2°; C5-C6-C7-S8 -114°; C6-C7-S8-H15 -162°", "relative_energy_kcal_per_mol": 1.34}

O=P(O)(O)/C=C\CS

{"conformer": "1", "shape": "O1-P2-O3-H9 47°; O1-P2-O4-H10 17°; O1-P2-C5-C6 32°; C5-C6-C7-S8 -100°; C6-C7-S8-H15 74°", "relative_energy_kcal_per_mol": 0.00}
{"conformer": "2", "shape": "O1-P2-O3-H9 48°; O1-P2-O4-H10 20°; O1-P2-C5-C6 -15°; C5-C6-C7-S8 98°; C6-C7-S8-H15 -74°", "relative_energy_kcal_per_mol": 0.20}
{"conformer": "3", "shape": "O1-P2-O3-H9 -21°; O1-P2-O4-H10 -47°; O1-P2-C5-C6 178°; C5-C6-C7-S8 109°; C6-C7-S8-H15 -64°", "relative_energy_kcal_per_mol": 1.16}
{"conformer": "4", "shape": "O1-P2-O3-H9 177°; O1-P2-O4-H10 -25°; O1-P2-C5-C6 47°; C5-C6-C7-S8 -99°; C6-C7-S8-H15 72°", "relative_energy_kcal_per_mol": 1.41}
{"conformer": "5", "shape": "O1-P2-O3-H9 -170°; O1-P2-O4-H10 0°; O1-P2-C5-C6 -168°; C5-C6-C7-S8 -83°; C6-C7-S8-H15 170°", "relative_energy_kcal_per_mol": 2.23}

O=S(=O)(O)O/C=C/CO

{"conformer": "1", "shape": "O1-S2-O4-H10 -28°; O1-S2-O5-C6 -172°; S2-O5-C6-C7 -152°; C6-C7-C8-O9 -120°; C7-C8-O9-H15 59°", "relative_energy_kcal_per_mol": 0.00}
{"conformer": "2", "shape": "O1-S2-O4-H10 29°; O1-S2-O5-C6 172°; S2-O5-C6-C7 157°; C6-C7-C8-O9 -118°; C7-C8-O9-H15 58°", "relative_energy_kcal_per_mol": 0.05}
{"conformer": "3", "shape": "O1-S2-O4-H10 164°; O1-S2-O5-C6 40°; S2-O5-C6-C7 155°; C6-C7-C8-O9 2°; C7-C8-O9-H15 -178°", "relative_energy_kcal_per_mol": 0.71}
{"conformer": "4", "shape": "O1-S2-O4-H10 -30°; O1-S2-O5-C6 -175°; S2-O5-C6-C7 176°; C6-C7-C8-O9 5°; C7-C8-O9-H15 71°", "relative_energy_kcal_per_mol": 0.74}
{"conformer": "5", "shape": "O1-S2-O4-H10 31°; O1-S2-O5-C6 173°; S2-O5-C6-C7 155°; C6-C7-C8-O9 122°; C7-C8-O9-H15 171°", "relative_energy_kcal_per_mol": 0.88}

O=S(=O)(O)O/C=C\CO

{"conformer": "1", "shape": "O1-S2-O4-H10 173°; O1-S2-O5-C6 145°; S2-O5-C6-C7 96°; C6-C7-C8-O9 -75°; C7-C8-O9-H15 -47°; hydrogen bond O4-H···O9 1.66 Å", "relative_energy_kcal_per_mol": 0.00}
{"conformer": "2", "shape": "O1-S2-O4-H10 -150°; O1-S2-O5-C6 57°; S2-O5-C6-C7 115°; C6-C7-C8-O9 -69°; C7-C8-O9-H15 173°; hydrogen bond O4-H···O9 1.70 Å", "relative_energy_kcal_per_mol": 0.39}
{"conformer": "3", "shape": "O1-S2-O4-H10 139°; O1-S2-O5-C6 173°; S2-O5-C6-C7 91°; C6-C7-C8-O9 -107°; C7-C8-O9-H15 72°; hydrogen bond O9-H···O3 2.13 Å", "relative_energy_kcal_per_mol": 3.50}

O=[N+]([O-])/C=C/CB(O)O

{"conformer": "1", "shape": "O1-N2-C4-C5 -179°; C4-C5-C6-B7 100°; C5-C6-B7-O8 159°; C6-B7-O8-H14 178°; C6-B7-O9-H15 2°", "relative_energy_kcal_per_mol": 0.00}
{"conformer": "2", "shape": "O1-N2-C4-C5 0°; C4-C5-C6-B7 -107°; C5-C6-B7-O8 -95°; C6-B7-O8-H14 -2°; C6-B7-O9-H15 -178°", "relative_energy_kcal_per_mol": 1.51}
{"conformer": "3", "shape": "O1-N2-C4-C5 0°; C4-C5-C6-B7 105°; C5-C6-B7-O8 -70°; C6-B7-O8-H14 179°; C6-B7-O9-H15 1°", "relative_energy_kcal_per_mol": 1.55}
{"conformer": "4", "shape": "O1-N2-C4-C5 -180°; C4-C5-C6-B7 -120°; C5-C6-B7-O8 -24°; C6-B7-O8-H14 -179°; C6-B7-O9-H15 177°", "relative_energy_kcal_per_mol": 2.53}

O=[N+]([O-])/C=C/CC1CC1

{"conformer": "1", "shape": "O1-N2-C4-C5 -1°; C4-C5-C6-C7 -5°; C5-C6-C7-C8 152°", "relative_energy_kcal_per_mol": 0.00}
{"conformer": "2", "shape": "O1-N2-C4-C5 -178°; C4-C5-C6-C7 -119°; C5-C6-C7-C8 -152°", "relative_energy_kcal_per_mol": 0.27}
{"conformer": "3", "shape": "O1-N2-C4-C5 -179°; C4-C5-C6-C7 -117°; C5-C6-C7-C8 84°", "relative_energy_kcal_per_mol": 0.51}
{"conformer": "4", "shape": "O1-N2-C4-C5 1°; C4-C5-C6-C7 115°; C5-C6-C7-C8 -40°", "relative_energy_kcal_per_mol": 1.44}